**Conformers, computed (isolated molecules, atoms numbered as in the SMILES, hydrogens last, from a machine-learned potential, ±0.1 kcal/mol)**

CN(C)[C@@H]1C[C@@H](/C=N\O)S[C@]1(C(F)(F)F)S(=O)(=O)NC1(CO)CC1:

conformer: shape | energy above the lowest (kcal/mol)
- 1: C1-N2-C4-C5 -114°; C5-C6-C7-N8 -166°; C7-N8-O9-H36 -179°; S10-C11-C12-F13 172°; S10-C11-S16-O17 -72°; hydrogen bond N19-H···N2 2.11 Å; hydrogen bond O22-H···O18 1.98 Å | 0.00
- 2: C1-N2-C4-C5 12°; C5-C6-C7-N8 -166°; C7-N8-O9-H36 -179°; S10-C11-C12-F13 173°; S10-C11-S16-O17 -70°; hydrogen bond O22-H···O17 2.19 Å | 1.49
- 3: C1-N2-C4-C5 8°; C5-C6-C7-N8 -80°; C7-N8-O9-H36 -177°; S10-C11-C12-F13 -61°; S10-C11-S16-O17 155° | 1.79
- 4: C1-N2-C4-C5 -121°; C5-C6-C7-N8 -81°; C7-N8-O9-H36 -177°; S10-C11-C12-F13 58°; S10-C11-S16-O17 156°; hydrogen bond O22-H···O18 2.17 Å | 2.31

CN(C)[C@@H]1C[C@H](/C=N/O)S[C@@]1(C(F)(F)F)S(=O)(=O)NC1(CO)CC1:

- 1: C1-N2-C4-C5 -163°; C5-C6-C7-N8 129°; C7-N8-O9-H36 -180°; S10-C11-C12-F13 -65°; S10-C11-S16-O17 70° | 0.00
- 2: C1-N2-C4-C5 -102°; C5-C6-C7-N8 126°; C7-N8-O9-H36 180°; S10-C11-C12-F13 -177°; S10-C11-S16-O17 70° | 0.08
- 3: C1-N2-C4-C5 32°; C5-C6-C7-N8 4°; C7-N8-O9-H36 179°; S10-C11-C12-F13 -60°; S10-C11-S16-O17 -59°; hydrogen bond N19-H···N2 2.15 Å | 1.85
- 4: C1-N2-C4-C5 34°; C5-C6-C7-N8 128°; C7-N8-O9-H36 -179°; S10-C11-C12-F13 176°; S10-C11-S16-O17 59°; hydrogen bond N19-H···N2 2.04 Å | 1.93
- 5: C1-N2-C4-C5 -160°; C5-C6-C7-N8 128°; C7-N8-O9-H36 -179°; S10-C11-C12-F13 -66°; S10-C11-S16-O17 77°; hydrogen bond O22-H···O18 2.15 Å | 3.90

CC(C)(C)[C@@H]1CCN[C@@H]2C[C@@H](Cl)C[C@]21C(C)(C)[N+](=O)[O-]:

- 1: C1-C2-C5-C6 173°; C13-C14-C15-C16 165°; C14-C15-N18-O19 104°; C2 on C5 equatorial; C10 on C9 equatorial; C13 on C14 equatorial; C15 on C14 axial | 0.00
- 2: C1-C2-C5-C6 177°; C13-C14-C15-C16 -72°; C14-C15-N18-O19 -101°; C2 on C5 equatorial; C10 on C9 equatorial; C13 on C14 equatorial; C15 on C14 axial; hydrogen bond N8-H···O20 2.09 Å | 1.78
- 3: C1-C2-C5-C6 48°; C13-C14-C15-C16 163°; C14-C15-N18-O19 -79°; C2 on C5 equatorial; C10 on C9 equatorial; C13 on C14 equatorial; C15 on C14 axial | 2.63
- 4: C1-C2-C5-C6 178°; C13-C14-C15-C16 -75°; C14-C15-N18-O19 -92°; C2 on C5 equatorial; C10 on C9 equatorial; C13 on C14 equatorial; C15 on C14 axial | 4.76

CC(C)(C)[C@@H]1CCN[C@@H]2C[C@H](Cl)C[C@@]21C(C)(C)[N+](=O)[O-]:

- 1: C1-C2-C5-C6 64°; C13-C14-C15-C16 -58°; C14-C15-N18-O19 101° | 0.00
- 2: C1-C2-C5-C6 -76°; C13-C14-C15-C16 169°; C14-C15-N18-O19 85° | 1.73
- 3: C1-C2-C5-C6 -53°; C13-C14-C15-C16 -62°; C14-C15-N18-O19 97° | 2.11
- 4: C1-C2-C5-C6 169°; C13-C14-C15-C16 -68°; C14-C15-N18-O19 96° | 3.69

CC(C)(C)[C@@H]1CCN[C@@H]2C[C@H](Cl)C[C@]21C(C)(C)[N+](=O)[O-]:

- 1: C1-C2-C5-C6 176°; C13-C14-C15-C16 -70°; C14-C15-N18-O19 80°; C2 on C5 equatorial; C10 on C9 equatorial; C13 on C14 equatorial; C15 on C14 axial; hydrogen bond N8-H···O19 2.06 Å | 0.00
- 2: C1-C2-C5-C6 179°; C13-C14-C15-C16 46°; C14-C15-N18-O19 87°; C2 on C5 equatorial; C10 on C9 equatorial; C13 on C14 equatorial; C15 on C14 axial | 1.16
- 3: C1-C2-C5-C6 171°; C13-C14-C15-C16 169°; C14-C15-N18-O19 107°; C2 on C5 equatorial; C10 on C9 equatorial; C13 on C14 equatorial; C15 on C14 axial | 2.66
- 4: C1-C2-C5-C6 178°; C13-C14-C15-C16 51°; C14-C15-N18-O19 -92°; C2 on C5 equatorial; C10 on C9 equatorial; C13 on C14 equatorial; C15 on C14 axial | 3.46

CC(C)(C)[C@@H]1CCN[C@H]2C[C@@H](Cl)C[C@@]21C(C)(C)[N+](=O)[O-]:

- 1: C1-C2-C5-C6 63°; C13-C14-C15-C16 49°; C14-C15-N18-O19 -94° | 0.00
- 2: C1-C2-C5-C6 -155°; C13-C14-C15-C16 19°; C14-C15-N18-O19 -112°; C2 on C5 axial; C10 on C9 equatorial; C13 on C14 equatorial; C15 on C14 axial | 3.51